Conformers, calculated (isolated molecules, atoms numbered as in the SMILES, hydrogens last, ±0.4 kJ/mol)

CC(C)/C=C/C(=O)C[SiH3]:

conformer,shape,energy above the lowest (kJ/mol)
1,C1-C2-C4-C5 118°; C4-C5-C6-O7 177°; C5-C6-C8-Si9 86°,0.0
2,C1-C2-C4-C5 -119°; C4-C5-C6-O7 0°; C5-C6-C8-Si9 83°,1.3
3,C1-C2-C4-C5 -122°; C4-C5-C6-O7 177°; C5-C6-C8-Si9 86°,1.3
4,C1-C2-C4-C5 -123°; C4-C5-C6-O7 -2°; C5-C6-C8-Si9 -83°,1.9
5,C1-C2-C4-C5 119°; C4-C5-C6-O7 180°; C5-C6-C8-Si9 -180°,2.0

CC(C)/C=C\C(=O)C[SiH3]:

conformer,shape,energy above the lowest (kJ/mol)
1,C1-C2-C4-C5 145°; C4-C5-C6-O7 16°; C5-C6-C8-Si9 81°,0.0
2,C1-C2-C4-C5 -142°; C4-C5-C6-O7 -20°; C5-C6-C8-Si9 86°,0.0
3,C1-C2-C4-C5 91°; C4-C5-C6-O7 -13°; C5-C6-C8-Si9 -82°,0.0
4,C1-C2-C4-C5 146°; C4-C5-C6-O7 15°; C5-C6-C8-Si9 173°,3.5
5,C1-C2-C4-C5 129°; C4-C5-C6-O7 -139°; C5-C6-C8-Si9 89°,11.6